Bond lengths and angles, computed (isolated molecules, atoms numbered as in the SMILES, hydrogens last)

CO/C=C\C=C\C=O:

| bond | length (Å) |
| --- | --- |
| C1-O2 | 1.421 |
| O2-C3 | 1.349 |
| C3=C4 | 1.343 |
| C4-C5 | 1.441 |
| C5=C6 | 1.347 |
| C6-C7 | 1.459 |
| C7=O8 | 1.213 |

| angle | value (degrees) |
| --- | --- |
| C1-O2-C3 | 114.4 |
| O2-C3-C4 | 122.1 |
| C3-C4-C5 | 123.3 |
| C4-C5-C6 | 124.6 |
| C5-C6-C7 | 120.2 |
| C6-C7-O8 | 124.5 |

CO/C=C/C=C/CCl:

| bond | length (Å) |
| --- | --- |
| C1-O2 | 1.416 |
| O2-C3 | 1.347 |
| C3=C4 | 1.343 |
| C4-C5 | 1.448 |
| C5=C6 | 1.340 |
| C6-C7 | 1.482 |
| C7-Cl8 | 1.803 |

| angle | value (degrees) |
| --- | --- |
| C1-O2-C3 | 115.9 |
| O2-C3-C4 | 127.8 |
| C3-C4-C5 | 120.7 |
| C4-C5-C6 | 124.4 |
| C5-C6-C7 | 122.7 |
| C6-C7-Cl8 | 111.1 |

CO/C=C/C=C\CCl:

| bond | length (Å) |
| --- | --- |
| C1-O2 | 1.417 |
| O2-C3 | 1.345 |
| C3=C4 | 1.344 |
| C4-C5 | 1.449 |
| C5=C6 | 1.343 |
| C6-C7 | 1.485 |
| C7-Cl8 | 1.806 |

| angle | value (degrees) |
| --- | --- |
| C1-O2-C3 | 116.0 |
| O2-C3-C4 | 127.9 |
| C3-C4-C5 | 119.9 |
| C4-C5-C6 | 126.7 |
| C5-C6-C7 | 124.7 |
| C6-C7-Cl8 | 111.3 |